Electron affinities of radicals, calculated (gas phase, 298.15 K, ±0.4 kcal/mol)

radical: anion; electron affinity (kcal/mol)
[O-][N+]#C[CH]Cl: [O-][N+]#C[CH-]Cl; 40.2